Bond lengths and angles, calculated (gas phase, atoms numbered as in the SMILES, hydrogens last)

O=C(O)C[C@H]1CC[C@@H](c2ccccc2)C1:

bond	length (Å)
O1=C2	1.203
C2-O3	1.351
C2-C4	1.503
C4-C5	1.515
C5-C6	1.535
C6-C7	1.544
C7-C8	1.547
C8-C9	1.504
C9:C10	1.393
C10:C11	1.392
C11:C12	1.389
C12:C13	1.392
C13:C14	1.389
C8-C15	1.532
C15-C5	1.525
C14:C9	1.397
O3-H16	0.965
C4-H17	1.093
C4-H18	1.092
C5-H19	1.093
C6-H20	1.092
C6-H21	1.089
C7-H22	1.089
C7-H23	1.089
C8-H24	1.093
C10-H25	1.083
C11-H26	1.081
C12-H27	1.081
C13-H28	1.081
C14-H29	1.083
C15-H30	1.088
C15-H31	1.096

angle	value (degrees)
O1-C2-O3	122.3
O1-C2-C4	126.2
O3-C2-C4	111.5
C2-C4-C5	113.4
C4-C5-C6	113.0
C4-C5-C15	115.0
C6-C5-C15	102.9
C5-C6-C7	105.7
C6-C7-C8	106.0
C7-C8-C9	114.7
C7-C8-C15	103.5
C9-C8-C15	115.0
C8-C9-C10	120.7
C8-C9-C14	121.1

C#CC=N:

bond	length (Å)
C1#C2	1.207
C2-C3	1.437
C3=N4	1.277
C1-H5	1.062
C3-H6	1.085
N4-H7	1.020

angle	value (degrees)
C1-C2-C3	179.7
C2-C3-N4	125.3

CSCC[C@H](Br)[S@@](C)=O:

bond	length (Å)
C1-S2	1.802
S2-C3	1.806
C3-C4	1.524
C4-C5	1.512
C5-Br6	1.941
C5-S7	1.823
S7-C8	1.794
S7=O9	1.484
C1-H10	1.087
C1-H11	1.088
C1-H12	1.088
C3-H13	1.090
C3-H14	1.090
C4-H15	1.092
C4-H16	1.091
C5-H17	1.090
C8-H18	1.089
C8-H19	1.087
C8-H20	1.087

angle	value (degrees)
C1-S2-C3	99.9
S2-C3-C4	114.5
C3-C4-C5	113.4
C4-C5-Br6	111.5
C4-C5-S7	109.0
Br6-C5-S7	109.2
C5-S7-C8	97.1
C5-S7-O9	104.1
C8-S7-O9	106.1

CC#C[C@H](CO)CC(N)=O:

bond	length (Å)
C1-C2	1.461
C2#C3	1.208
C3-C4	1.464
C4-C5	1.539
C5-O6	1.407
C4-C7	1.543
C7-C8	1.511
C8-N9	1.355
C8=O10	1.223
C1-H11	1.088
C1-H12	1.088
C1-H13	1.089
C4-H14	1.092
C5-H15	1.088
C5-H16	1.093
O6-H17	0.967
C7-H18	1.087
C7-H19	1.089
N9-H20	1.004
N9-H21	1.005

angle	value (degrees)
C1-C2-C3	178.7
C2-C3-C4	178.1
C3-C4-C5	109.9
C3-C4-C7	111.6
C5-C4-C7	111.4
C4-C5-O6	112.0
C4-C7-C8	111.3
C7-C8-N9	116.0
C7-C8-O10	121.7
N9-C8-O10	122.3

CC(=O)C[C@H](CC=O)C1CCC1:

bond	length (Å)
C1-C2	1.507
C2=O3	1.213
C2-C4	1.511
C4-C5	1.525
C5-C6	1.527
C6-C7	1.500
C7=O8	1.209
C5-C9	1.518
C9-C10	1.547
C10-C11	1.544
C11-C12	1.544
C12-C9	1.547
C1-H13	1.090
C1-H14	1.091
C1-H15	1.085
C4-H16	1.096
C4-H17	1.092
C5-H18	1.095
C6-H19	1.094
C6-H20	1.096
C7-H21	1.106
C9-H22	1.091
C10-H23	1.088
C10-H24	1.092
C11-H25	1.087
C11-H26	1.088
C12-H27	1.088
C12-H28	1.092

angle	value (degrees)
C1-C2-O3	121.6
C1-C2-C4	116.0
O3-C2-C4	122.4
C2-C4-C5	115.0
C4-C5-C6	113.5
C4-C5-C9	110.3
C6-C5-C9	111.7
C5-C6-C7	117.5
C6-C7-O8	126.1
C5-C9-C10	118.6
C5-C9-C12	118.3
C10-C9-C12	88.1
C9-C10-C11	88.2
C10-C11-C12	88.3